**Torsional profiles, computed (gas phase, the rest relaxed at each angle, atoms numbered as in the SMILES, hydrogens last, ±0.1 kcal/mol)**

**CC(=O)OC#CCO**

C1-C2-O4-C5 angle (degrees),relative energy (kcal/mol)
-150,1.9
-120,6.3
-90,8.2
-60,6.6
-30,4.0
0,2.9
30,4.0
60,6.6
90,8.2
120,6.3
150,1.9
180,0.0

**N#Cc1ccc(C=C=Cc2cccs2)cc1**

C5-C6-C7-C8 angle (degrees),relative energy (kcal/mol)
-150,0.8
-120,3.2
-90,5.0
-60,3.3
-30,0.8
0,0.0
30,0.8
60,3.3
90,5.0
120,3.2
150,0.8
180,0.0